Computed geometry (gas phase, Å, at the energy minimum):

27
C11H15N
C 0.7450 -1.3784 -0.0792
H 2.5137 1.2113 -1.1910
C 1.0942 -0.2493 -1.0491
N 2.2916 0.4360 -0.5799
C 0.4529 -0.8991 1.3454
H -2.1756 -1.5807 1.3709
H 1.5772 -2.0886 -0.0628
H 0.4208 1.8107 1.4521
H 0.2778 0.4794 -1.0136
C 2.2080 -0.7497 -3.2648
H 3.0834 -0.1958 -0.6138
H -4.1388 -0.0885 1.4022
H 0.2772 -1.7716 1.9772
H 2.1652 -1.1734 -4.2571
H -0.1223 -1.9178 -0.4672
C 1.1528 -0.7916 -2.4535
C -2.0354 -0.5068 1.3923
C -3.1432 0.3329 1.4103
C -1.6860 2.2437 1.4633
H 1.3292 -0.3808 1.7323
C -0.7405 0.0138 1.4098
C -2.9710 1.7130 1.4455
H 0.2383 -1.2595 -2.8045
C -0.5804 1.3990 1.4451
H -3.8307 2.3677 1.4612
H 3.1402 -0.2911 -2.9637
H -1.5436 3.3152 1.4928
SMILES: C=C[C@H](N)CCc1ccccc1

18
C5H11NO
C 0.1273 1.7761 0.7411
C -0.4371 0.6669 -0.0912
O -0.1671 -1.5987 -0.7320
H 1.4302 -0.3974 -0.2092
H 0.0812 1.6292 1.8147
H -2.4022 1.1630 0.1597
H 0.3711 -0.8992 1.1344
H 0.0440 -3.5404 -1.2479
H 0.6856 3.0567 -0.8339
H 1.0474 3.6684 0.8719
C 0.6483 2.8923 0.2352
H 0.4314 -3.1891 0.4517
H -0.3780 0.9553 -1.1483
N -1.7983 0.3748 0.3510
C 0.5089 -2.8243 -0.5767
H 1.5677 -2.7248 -0.8342
H -2.1519 -0.4184 -0.1684
C 0.3915 -0.5902 0.0822
SMILES: C=C[C@H](N)COC

24
C10H12FN
H -0.4722 1.6959 0.6597
H -2.8338 -2.7366 0.3994
F -3.0079 -2.3869 2.9484
C -2.0278 -1.8787 2.1816
C -0.0032 -0.8369 0.5980
C -1.0245 -1.6074 0.0387
N 0.2658 2.0441 0.0597
H -0.2682 0.7992 -1.6020
H 2.3997 2.1104 -3.7501
H 0.7579 -0.0085 2.4219
C 0.5903 1.0527 -0.9651
H 2.5759 1.9167 -1.3173
C 1.0614 -0.2345 -0.2761
H -1.0202 -1.8045 -1.0256
C 1.6764 1.6022 -1.8361
C 1.5848 1.7179 -3.1594
C -1.0368 -1.1220 2.7767
H 1.3573 -0.9465 -1.0474
C -0.0255 -0.6042 1.9730
C -2.0434 -2.1348 0.8223
H -0.0770 2.8902 -0.3760
H -1.0609 -0.9490 3.8422
H 1.9441 0.0024 0.3199
H 0.6878 1.4187 -3.6863
SMILES: C=C[C@H](N)Cc1ccc(F)cc1

18
C6H11N
C 1.8633 -2.1421 -0.8093
H 2.9079 -2.4002 -0.9092
N 0.0950 -0.2781 1.5742
H 1.0170 -0.6933 1.5236
C -1.9492 2.2488 0.2890
H 1.1716 -2.9395 -0.5713
H -2.9837 2.5572 0.3263
C -0.1863 0.4774 0.3553
H 0.4747 1.3458 0.2249
C -1.5986 0.9702 0.4124
H -0.3004 0.0788 -1.7459
H -0.6367 -1.3224 -0.7211
H 2.1583 -0.1152 -1.2170
C 1.4363 -0.8915 -0.9825
H 0.0740 0.3317 2.3804
H -2.3512 0.2054 0.5717
H -1.2045 3.0209 0.1443
C 0.0125 -0.4538 -0.8458
SMILES: C=CC[C@H](N)C=C

23
C7H13NO2
H -2.8761 2.9770 -2.3994
H 1.3624 -2.1366 3.9447
H 2.0689 -0.5895 3.4118
H 2.8202 -2.0996 2.9239
H -1.2824 2.4286 -3.1607
H -0.1242 2.2225 -0.2488
C -2.0735 2.2550 -2.4430
H 1.5839 -0.7626 -1.1019
C 1.8658 -1.6215 3.1350
H -0.2836 0.3350 -2.4695
C -0.1779 0.1835 -0.3341
H -0.8732 0.0069 0.4964
H 0.3496 -1.9013 -0.4765
H 1.0365 1.5019 0.6452
C -0.9700 0.1567 -1.6393
N 0.5330 1.4533 -0.2306
O -0.0485 -2.2351 1.8129
C 1.0051 -1.6599 1.9078
H -2.8622 1.0415 -0.9356
O 1.5728 -0.9636 0.9036
C -2.0564 1.1853 -1.6487
C 0.8358 -0.9393 -0.3327
H -1.4059 -0.8380 -1.7607
SMILES: C=CC[C@H](N)COC(C)=O

28
C11H15NO
H -1.2228 -0.0586 0.5025
C -1.8265 -3.0054 -1.9754
C 2.0670 3.7016 0.2565
H 0.3658 -0.9338 2.7108
H -0.5498 3.8493 -1.8792
H -1.0647 -3.7121 1.0419
O 0.7920 0.3553 0.7329
C 0.1426 3.4492 -1.1517
H -0.1051 -2.4855 2.8710
C -0.9240 -3.1898 -1.0131
C -0.0905 -1.8210 0.9389
H -2.1260 -2.3966 0.5686
H 2.5862 1.9755 1.4375
H 2.8831 4.3016 0.6336
C 0.8595 1.6188 0.2326
C -0.2469 -0.4852 0.2512
N -0.2891 -1.6260 2.3704
C 1.9091 2.4042 0.7128
H -2.7892 -2.5596 -1.7595
H 0.9119 -2.1982 0.6942
H 0.0311 -3.6396 -1.2656
H 1.3112 5.2448 -1.0397
C 1.1843 4.2337 -0.6823
H -0.1673 -0.5997 -0.8320
H -0.8505 1.5501 -1.0805
C -1.1282 -2.8141 0.4209
C -0.0314 2.1405 -0.7008
H -1.6318 -3.2995 -2.9965
SMILES: C=CC[C@H](N)COc1ccccc1